# Reaction enthalpies from bond strengths (calculated, isolated molecules, 298.15 K, bond dissociation enthalpies in kJ/mol, machine-learned potential, ±3 kJ/mol)

CSc1nccc(-c2ccccc2)n1 + F → CF + Sc1nccc(-c2ccccc2)n1
Broken: C-S in CSc1nccc(-c2ccccc2)n1 323, F-H in F 570
Formed: C-F in CF 461, S-H in Sc1nccc(-c2ccccc2)n1 374
ΔH = 893 - 835 = 58 kJ/mol

CSc1nccc(S(C)(=O)=O)n1 + Cl → CS(=O)(=O)c1ccnc(SCCl)n1 + [H][H]
Broken: C-H in CSc1nccc(S(C)(=O)=O)n1 399, Cl-H in Cl 431
Formed: C-Cl in CS(=O)(=O)c1ccnc(SCCl)n1 321, H-H in [H][H] 435
ΔH = 830 - 756 = 74 kJ/mol

C[Si](C)(C)c1nccc(C(N)=O)n1 + ClCl → Cl + C[Si](C)(C)c1nc(Cl)cc(C(N)=O)n1
Broken: H-C in C[Si](C)(C)c1nccc(C(N)=O)n1 446, Cl-Cl in ClCl 242
Formed: H-Cl in Cl 431, C-Cl in C[Si](C)(C)c1nc(Cl)cc(C(N)=O)n1 385
ΔH = 688 - 816 = -128 kJ/mol